Calculated proton affinities (isolated molecules, 298.15 K, ±0.03 eV)

COC(=O)C(NC(C)=O)NC(=O)c1ccccc1:

ion formed                           atom  proton affinity (eV)
COC(=O)C(NC(=O)c1ccccc1)NC(C)=[OH+]  O     9.815
COC(=O)C(NC(C)=O)NC(=[OH+])c1ccccc1  O     9.436

CNS(=O)(=O)c1cccc(NC(C)=O)c1:

ion formed                        atom  proton affinity (eV)
CNS(=O)(=O)c1cccc(NC(C)=[OH+])c1  O     9.022
CNS(=O)(=[OH+])c1cccc(NC(C)=O)c1  O     8.754

COCOC(=O)c1cccc(C(=O)OC)c1:

ion formed                      atom  proton affinity (eV)
COCOC(=[OH+])c1cccc(C(=O)OC)c1  O     8.860
COCOC(=O)c1cccc(C(=[OH+])OC)c1  O     8.765
COCOC(=O)c1cccc(C(=O)[OH+]C)c1  O     7.810

O=C(O)c1cc(Cl)nc(Br)c1:

ion formed                  atom  proton affinity (eV)
O=C(O)c1cc(Cl)[nH+]c(Br)c1  N     9.011
OC(=[OH+])c1cc(Cl)nc(Br)c1  O     7.894

O=C(OC1CCCN(C(F)F)CC1)C1CCCN1:

ion formed                          atom  proton affinity (eV)
O=C(OC1CCCN(C(F)F)CC1)C1CCC[NH2+]1  N     10.038
O=C(OC1CCC[NH+](C(F)F)CC1)C1CCCN1   N     9.529

COC(=O)C1CCN(N(C)C)C1:

ion formed                 atom  proton affinity (eV)
COC(=O)C1CCN([NH+](C)C)C1  N     10.318
COC(=O)C1CC[NH+](N(C)C)C1  N     10.225